## Conformers, computed (gas phase, atoms numbered as in the SMILES, hydrogens last, machine-learned potential, ±0.1 kcal/mol)

### COc1ccc(/C=C/C=C\P(C)C)cc1

conformer	shape	ΔE (kcal/mol)
1	C1-O2-C3-C4 -180°; C5-C6-C7-C8 -4°; C7-C8-C9-C10 178°; C9-C10-P11-C12 -125°	0.00
2	C1-O2-C3-C4 0°; C5-C6-C7-C8 -175°; C7-C8-C9-C10 -179°; C9-C10-P11-C12 128°	0.00
3	C1-O2-C3-C4 0°; C5-C6-C7-C8 -10°; C7-C8-C9-C10 178°; C9-C10-P11-C12 135°	0.20
4	C1-O2-C3-C4 -1°; C5-C6-C7-C8 175°; C7-C8-C9-C10 178°; C9-C10-P11-C12 53°	4.50

### COc1ccc(/C=C\C=C/P(C)C)cc1

conformer	shape	ΔE (kcal/mol)
1	C1-O2-C3-C4 180°; C5-C6-C7-C8 145°; C7-C8-C9-C10 170°; C9-C10-P11-C12 151°	0.00
2	C1-O2-C3-C4 0°; C5-C6-C7-C8 -143°; C7-C8-C9-C10 -174°; C9-C10-P11-C12 127°	0.00
3	C1-O2-C3-C4 180°; C5-C6-C7-C8 139°; C7-C8-C9-C10 176°; C9-C10-P11-C12 128°	0.05
4	C1-O2-C3-C4 -179°; C5-C6-C7-C8 -35°; C7-C8-C9-C10 170°; C9-C10-P11-C12 -99°	0.10

### COc1ccc(/C=C\C=C\P(C)C)cc1

conformer	shape	ΔE (kcal/mol)
1	C1-O2-C3-C4 179°; C5-C6-C7-C8 143°; C7-C8-C9-C10 175°; C9-C10-P11-C12 123°	0.00
2	C1-O2-C3-C4 0°; C5-C6-C7-C8 40°; C7-C8-C9-C10 -175°; C9-C10-P11-C12 20°	0.00
3	C1-O2-C3-C4 1°; C5-C6-C7-C8 145°; C7-C8-C9-C10 174°; C9-C10-P11-C12 123°	0.02
4	C1-O2-C3-C4 180°; C5-C6-C7-C8 37°; C7-C8-C9-C10 -175°; C9-C10-P11-C12 -132°	0.07

### COc1ccc(/C=C/C=C/S(C)(=O)=O)cc1

conformer	shape	ΔE (kcal/mol)
1	C1-O2-C3-C4 -179°; C5-C6-C7-C8 0°; C7-C8-C9-C10 -180°; C9-C10-S11-C12 112°	0.00
2	C1-O2-C3-C4 -180°; C5-C6-C7-C8 -173°; C7-C8-C9-C10 -178°; C9-C10-S11-C12 113°	0.27